Geometry, calculated (gas phase, Å, at the energy minimum)

32
C10H19O2P
H -3.2619 1.8214 0.6863
H -3.2833 -2.0201 1.5128
H 3.7288 0.2239 -3.4753
H 0.2806 -0.9016 -1.2211
C -3.1372 -1.9375 0.4337
C -0.9915 -0.3130 1.2284
H -0.1944 1.5780 -0.7190
H -4.1050 -2.0171 -0.0604
H -0.3332 -2.3239 0.7288
C 4.2897 0.3881 -2.5590
C 1.5345 0.4622 -0.1314
C 0.0991 -1.3342 0.8857
H 0.2982 1.0547 2.2536
H -3.6285 0.5603 1.8837
O 3.4750 0.1061 -1.4174
H 4.6316 1.4195 -2.5343
O 2.0630 1.6890 -2.1481
H 0.8980 2.4718 0.3169
H 1.7079 -1.6588 -0.5167
H 5.1290 -0.2949 -2.4951
H -1.4500 -0.5951 2.1831
H -4.5353 0.6533 0.3613
P -2.3630 -0.3351 -0.0305
H -1.1283 1.8239 1.5937
C 0.4496 1.4908 0.1577
C -0.3630 1.0766 1.3807
H -2.5240 -2.7699 0.0927
H 0.7706 -1.4216 1.7463
C -3.5535 0.7809 0.8167
H 2.2230 0.4031 0.7180
C 0.9200 -0.9283 -0.3351
C 2.3535 0.8474 -1.3367

Structure: COC(=O)[C@@H]1CC[C@H](P(C)C)CC1

32
C10H19O2P
H -1.0841 0.8398 -1.4902
H -2.4734 2.0791 2.7046
C -1.4331 -1.4723 3.4122
C 2.7656 -0.4097 -4.3925
H -1.5516 -0.4283 0.7467
H 0.4068 -1.8416 1.3019
H -2.1946 -1.8427 2.7228
H 3.7987 -0.7349 -4.4326
C -0.4637 1.4094 0.4978
C -2.5527 1.0341 2.9979
C -0.2120 1.2780 -1.0008
H -0.5833 -2.1523 3.4055
H -1.8449 -1.4686 4.4211
C 0.8084 -0.9851 -0.6281
H -0.0448 -1.4795 -1.1021
H -3.2528 0.5265 2.3311
H 1.8953 0.8465 -0.8480
H -2.9497 1.0047 4.0123
O 0.4094 0.4065 -3.6187
H 0.3839 1.9179 0.9696
C 0.9961 0.3928 -1.2743
H -1.3402 2.0372 0.6634
P -0.8967 0.2350 2.9883
O 2.4857 -0.1836 -3.0074
C 1.2300 0.2281 -2.7539
H 1.4381 -0.4214 1.3505
C 0.5529 -0.8505 0.8698
H 1.6881 -1.6034 -0.8088
H -0.0639 2.2613 -1.4488
C -0.6521 0.0447 1.1632
H 2.6291 0.5071 -4.9599
H 2.1054 -1.1748 -4.7926

Structure: COC(=O)[C@@H]1CC[C@@H](P(C)C)CC1

27
C8H16O2Si
H 1.6532 -1.7471 -0.9916
O 2.1865 1.0785 -0.1092
C 1.0321 -1.2260 1.0032
C 1.6198 0.3344 -0.8696
H 0.0359 -0.5770 2.7959
H -0.7169 -2.1980 -0.9107
H -2.2216 2.0399 1.8444
C 2.0797 1.8325 -2.5996
H 0.7849 -2.2743 1.1907
C -1.3903 -0.2403 -0.3484
H -0.4116 -0.9737 -2.1367
C -0.4073 -1.1611 -1.0644
C -1.3914 -0.4918 1.1648
H -1.7192 -1.5262 1.3333
H 3.1477 1.8259 -2.3976
C 1.0115 -1.0052 -0.5074
H 0.3445 0.7050 1.6390
O 1.4864 0.5987 -2.1818
H -2.3910 -0.3807 -0.7617
H 2.0351 -1.0491 1.3895
C 0.0260 -0.3365 1.7310
H 1.8902 1.9010 -3.6645
Si -2.6066 0.6264 2.0489
H -1.1166 0.8035 -0.5422
H -3.9729 0.4302 1.5176
H 1.6257 2.6677 -2.0728
H -2.6137 0.3433 3.4999

Structure: COC(=O)[C@@H]1CC[C@H]([SiH3])CC1

34
C14H17FO2
H -1.4384 -1.3033 -4.0195
C 0.5507 1.1306 0.0263
H -1.1944 -0.6150 -1.6507
O -1.8646 1.8698 2.4555
H -3.4994 3.0452 2.5053
C 0.4736 -1.2764 0.7382
H -3.6757 1.5955 1.4779
C -1.4056 0.6094 2.3613
H 1.8277 1.5864 1.6917
C 1.1140 -0.2716 -0.2240
C 0.7568 1.5571 1.4748
H 1.0234 1.8446 -0.6498
H -3.7383 1.4341 3.2389
H 2.1879 -0.2356 -0.0079
H 2.8008 -1.5772 -4.3974
H 1.6866 -0.8671 2.4682
H -0.5884 -1.3734 0.5056
C 0.9556 -0.6942 -1.6623
F 0.5297 -1.8463 -5.5960
C 0.6706 -1.4702 -4.3124
H -0.5186 1.1363 -0.2093
H 3.0590 -0.8854 -2.0213
H 0.1110 -1.5561 2.8441
H 0.3626 2.5574 1.6427
H 0.9221 -2.2599 0.5880
C -0.4634 -1.2055 -3.5656
C 1.9404 -1.3615 -3.7816
C 0.6281 -0.8504 2.1955
H 0.3467 0.8683 3.4644
C -3.2904 1.9855 2.4165
O -2.1360 -0.3437 2.2529
C -0.3103 -0.8183 -2.2404
C 2.0698 -0.9719 -2.4516
C 0.1063 0.5628 2.4421

Structure: COC(=O)[C@@H]1CC[C@H](c2ccc(F)cc2)CC1